# Calculated tautomeric equilibria (gas phase, 298.15 K, ±0.6 kcal/mol)

tautomer A	tautomer B	ΔH (A to B) (kcal/mol)	ΔG (A to B) (kcal/mol)	B at equilibrium (%)
O=C1CC(S)CCN1C(F)(F)F	OC1=CC(S)CCN1C(F)(F)F	18.3	18.4	<1
CC(=O)OCCc1ccc(C)cc1	C=C(O)OCCc1ccc(C)cc1	25.8	26.3	<1